A relaxed molecule, calculated positions (pm). Atoms in the order of the SMILES, hydrogens last

**O=C(CCCl)O/N=C/c1ccco1**

Double bonds: O1=C2, N7=C8
Aromatic bonds: C9:C10, C9:O13, C10:C11, C11:C12, C12:O13

Angles: O1–C2–C3 125°, O1–C2–O6 117°, C3–C2–O6 118°, C2–C3–C4 110°, C3–C4–Cl5 110°, C2–O6–N7 113°, O6–N7–C8 109°, N7–C8–C9 121°, C8–C9–C10 130°, C8–C9–O13 119°, C10–C9–O13 110°, C9–C10–C11 106°, C10–C11–C12 106°, C11–C12–O13 111°, C9–O13–C12 107°

N7=C8 E: O6 and C9 on opposite sides

{"atoms": ["O", "C", "C", "C", "Cl", "O", "N", "C", "C", "C", "C", "C", "O", "H", "H", "H", "H", "H", "H", "H", "H"],
 "positions": [[-27.9, -124.6, -356.9], [-15.6, -64.6, -253.9], [9.7, 83.3, -243.1], [17.1, 144.4, -381.3], [46.5, 319.8, -367.6], [-25.1, -136.5, -137.9], [-9.9, -57.6, -21.9], [-20.7, -133.4, 80.6], [-9.4, -79.8, 213.6], [-17.6, -141.9, 334.7], [1.1, -40.0, 432.9], [19.0, 75.2, 363.6], [12.9, 53.2, 229.9], [101.7, 100.2, -187.4], [-69.4, 129.2, -184.0], [98.5, 102.4, -439.5], [-75.6, 131.3, -436.1], [-38.4, -240.0, 70.4], [-34.7, -246.9, 350.9], [1.3, -51.0, 539.8], [36.5, 177.0, 393.2]]}